# Conformers of O=C(COC[C@H]1CCC[C@H]2CCCS[C@H]21)N[C@@H]1CO1, computed (isolated molecules, atoms numbered as in the SMILES, hydrogens last, machine-learned potential, ±0.4 kJ/mol)

conformer	shape	ΔE (kJ/mol)
1	O1-C2-C3-O4 -163°; C2-C3-O4-C5 81°; C3-O4-C5-C6 -172°; O4-C5-C6-C7 67°; O1-C2-N16-C17 9°; C5 on C6 equatorial; C11 on C10 equatorial; S14 on C15 axial; C9 on C10 axial; C6 on C15 equatorial	0.0
2	O1-C2-C3-O4 166°; C2-C3-O4-C5 166°; C3-O4-C5-C6 -174°; O4-C5-C6-C7 -49°; O1-C2-N16-C17 5°; C5 on C6 equatorial; C11 on C10 equatorial; S14 on C15 axial; C9 on C10 axial; C6 on C15 equatorial	0.5
3	O1-C2-C3-O4 -170°; C2-C3-O4-C5 107°; C3-O4-C5-C6 -85°; O4-C5-C6-C7 80°; O1-C2-N16-C17 11°; C5 on C6 equatorial; C11 on C10 equatorial; S14 on C15 axial; C9 on C10 axial; C6 on C15 equatorial	8.0
4	O1-C2-C3-O4 13°; C2-C3-O4-C5 69°; C3-O4-C5-C6 168°; O4-C5-C6-C7 177°; O1-C2-N16-C17 11°; C5 on C6 equatorial; C11 on C10 equatorial; S14 on C15 axial; C9 on C10 axial; C6 on C15 equatorial	15.7
5	O1-C2-C3-O4 174°; C2-C3-O4-C5 -86°; C3-O4-C5-C6 -169°; O4-C5-C6-C7 176°; O1-C2-N16-C17 4°	17.6